# Computed tautomers (gas phase, 298.15 K, machine-learned potential, ±0.03 eV)

tautomer A	tautomer B	ΔH (A to B) (eV)	ΔG (A to B) (eV)
OC(NC1CCCOC1)=C1CCCCO1	O=C(NC1CCCOC1)C1CCCCO1	-1.177	-1.184